Computed conformers (gas phase, atoms numbered as in the SMILES, hydrogens last, ±0.4 kJ/mol):

**FC(F)Oc1cnc[nH]1**

conformer: shape | energy above the lowest (kJ/mol)
1: F1-C2-O4-C5 55°; C2-O4-C5-C6 -107° | 0.00
2: F1-C2-O4-C5 -170°; C2-O4-C5-C6 105° | 0.22
3: F1-C2-O4-C5 -165°; C2-O4-C5-C6 -30° | 1.37

**FC(F)Oc1ncns1**

1: F1-C2-O4-C5 -82°; C2-O4-C5-N6 -4° | 0.00
2: F1-C2-O4-C5 60°; C2-O4-C5-N6 1° | 11.15
3: F1-C2-O4-C5 60°; C2-O4-C5-N6 179° | 11.21

**FC(F)Oc1nn[nH]n1**

1: F1-C2-O4-C5 80°; C2-O4-C5-N6 5° | 0.00
2: F1-C2-O4-C5 79°; C2-O4-C5-N6 179° | 2.38
3: F1-C2-O4-C5 -60°; C2-O4-C5-N6 -180° | 7.15
4: F1-C2-O4-C5 60°; C2-O4-C5-N6 1° | 8.37

**FC(F)Sc1ccccc1NCc1ccccc1**

1: F1-C2-S4-C5 77°; C2-S4-C5-C6 -103°; C9-C10-N11-C12 -18°; C10-N11-C12-C13 81°; N11-C12-C13-C14 28° | 0.00
2: F1-C2-S4-C5 76°; C2-S4-C5-C6 -103°; C9-C10-N11-C12 -17°; C10-N11-C12-C13 -173°; N11-C12-C13-C14 -78° | 1.08
3: F1-C2-S4-C5 -58°; C2-S4-C5-C6 91°; C9-C10-N11-C12 -19°; C10-N11-C12-C13 81°; N11-C12-C13-C14 26° | 1.17
4: F1-C2-S4-C5 116°; C2-S4-C5-C6 111°; C9-C10-N11-C12 14°; C10-N11-C12-C13 -79°; N11-C12-C13-C14 151° | 2.29
5: F1-C2-S4-C5 -61°; C2-S4-C5-C6 -90°; C9-C10-N11-C12 20°; C10-N11-C12-C13 167°; N11-C12-C13-C14 -80° | 2.52